**Proton affinities of CS(=O)(=O)N1CCN(C(=O)O)CC1 (computed, isolated molecules, 298.15 K, ±0.02 eV)**

ion formed,atom,proton affinity (eV)
CS(=O)(=O)N1CCN(C(O)=[OH+])CC1,O,9.130
CS(=O)(=[OH+])N1CCN(C(=O)O)CC1,O,8.362